Relaxed molecules: computed positions (Å); atoms in no particular order

atom,x (Å),y (Å),z (Å)
P1,-1.422,-1.933,-0.445
H2,-1.799,-2.082,-2.841
C3,1.133,-1.401,0.529
C4,0.680,-0.623,-1.786
C5,1.253,1.359,1.097
H6,0.051,-0.502,-2.656
H7,0.242,0.988,1.102
H8,3.308,1.063,0.760
C9,-2.185,-0.647,0.631
H10,1.420,-2.450,0.587
O11,2.528,3.353,1.437
O12,0.304,3.389,1.719
C13,2.323,0.617,0.779
H14,-3.286,-1.782,-1.946
H15,0.537,4.305,1.914
H16,1.696,-0.260,-1.856
C17,0.234,-1.193,-0.665
H18,-1.720,-0.648,1.616
O19,2.360,-0.683,0.466
H20,-2.104,0.348,0.193
H21,-3.238,-0.891,0.768
H22,-2.168,-0.442,-2.257
C23,1.471,2.769,1.423
C24,-2.236,-1.506,-2.028
H25,0.616,-1.146,1.458

Bonds of each atom but hydrogen, with their lengths:
P1: C9 1.842, C17 1.827, C24 1.831
C3: H10 1.089, C17 1.509, O19 1.423, H25 1.093
C4: H6 1.080, H16 1.081, C17 1.334
C5: H7 1.077, C13 1.340, C23 1.464
C9: P1 1.842, H18 1.089, H20 1.090, H21 1.090
O11: C23 1.208
O12: H15 0.965, C23 1.354
C13: C5 1.340, H8 1.081, O19 1.338
C17: P1 1.827, C3 1.509, C4 1.334
O19: C3 1.423, C13 1.338
C23: C5 1.464, O11 1.208, O12 1.354
C24: P1 1.831, H2 1.088, H14 1.089, H22 1.090

Double bonds: C4=C17, C5=C13, O11=C23

SMILES: C=C(CO/C=C/C(=O)O)P(C)C

Atoms in the order of the SMILES: C4, C17, C3, O19, C13, C5, C23, O11, O12, P1, C24, C9


atom,x (Å),y (Å),z (Å)
O1,0.648,-2.047,0.834
C2,-0.439,-1.204,0.529
C3,1.335,0.583,0.720
C4,-0.610,2.581,0.692
F5,1.099,4.183,0.826
C6,1.718,1.919,0.785
C7,0.086,-1.311,-1.939
C8,-0.962,-1.545,-0.874
C9,-0.010,0.235,0.638
O10,-1.352,-2.893,-0.882
H11,-1.344,3.372,0.692
H12,-1.267,-1.387,1.221
H13,0.529,-0.308,-2.000
O14,0.400,-2.195,-2.700
H15,-1.811,-0.888,-1.099
H16,0.351,-2.944,0.646
H17,-2.025,0.983,0.592
H18,2.756,2.207,0.853
C19,-0.975,1.242,0.633
H20,-0.945,-3.280,-1.670
H21,2.082,-0.196,0.740
C22,0.737,2.892,0.765

Bonds of each atom but hydrogen, with their lengths:
O1: C2 1.409, H16 0.963
C2: O1 1.409, C8 1.536, C9 1.506, H12 1.095
C3: C6 1.391, C9 1.392, H21 1.079
C4: H11 1.079, C19 1.389, C22 1.384
F5: C22 1.342
C6: C3 1.391, H18 1.079, C22 1.382
C7: C8 1.512, H13 1.098, O14 1.208
C8: C2 1.536, C7 1.512, O10 1.403, H15 1.097
C9: C2 1.506, C3 1.392, C19 1.395
O10: C8 1.403, H20 0.968
O14: C7 1.208
C19: C4 1.389, C9 1.395, H17 1.082
C22: C4 1.384, F5 1.342, C6 1.382

Double bond: C7=O14
Aromatic bonds: C3:C6, C3:C9, C4:C19, C4:C22, C6:C22, C9:C19

SMILES: O=C[C@@H](O)[C@@H](O)c1ccc(F)cc1

Atoms in the order of the SMILES: O14, C7, C8, O10, C2, O1, C9, C19, C4, C22, F5, C6, C3


atom,x (Å),y (Å),z (Å)
H1,-2.935,1.309,-1.533
C2,0.174,0.630,0.153
O3,-0.273,-1.613,0.949
O4,-2.002,-0.040,-0.682
O5,-2.575,2.214,-1.633
C6,0.613,-0.832,0.171
H7,2.728,-0.423,0.202
H8,0.056,0.979,1.181
O9,-1.290,2.049,-1.009
H10,0.914,1.266,-0.332
H11,0.630,-1.204,-0.860
H12,-1.143,-1.543,0.542
H13,2.272,-2.024,0.805
C14,-1.144,0.802,-0.539
C15,1.989,-0.975,0.781
H16,1.985,-0.596,1.802

Bonds of each atom but hydrogen, with their lengths:
C2: C6 1.527, H8 1.092, H10 1.090, C14 1.499
O3: C6 1.414, H12 0.963
O4: C14 1.211
O5: H1 0.979, O9 1.438
C6: C2 1.527, O3 1.414, H11 1.096, C15 1.512
O9: O5 1.438, C14 1.341
C14: C2 1.499, O4 1.211, O9 1.341
C15: C6 1.512, H7 1.089, H13 1.087, H16 1.089

Double bond: O4=C14

SMILES: C[C@@H](O)CC(=O)OO

Atoms in the order of the SMILES: C15, C6, O3, C2, C14, O4, O9, O5


atom,x (Å),y (Å),z (Å)
C1,-2.390,-1.379,2.903
C2,-1.714,-0.193,2.646
O3,0.716,-1.386,0.144
H4,-1.993,0.713,3.165
H5,-0.170,2.723,-4.633
C6,1.237,1.625,-1.434
C7,0.286,2.008,-3.949
C8,-0.674,-0.153,1.721
H9,-2.541,-3.467,2.418
C10,-0.325,-1.319,1.059
H11,1.246,1.690,-4.343
S12,0.505,2.877,-2.377
H13,3.284,-0.132,0.451
H14,-0.686,-3.402,0.765
H15,-0.152,0.772,1.521
C16,2.484,0.295,-0.124
H17,3.285,2.202,-1.030
H18,-0.377,1.158,-3.823
C19,1.245,-0.228,-0.278
C20,-0.988,-2.515,1.301
O21,0.460,0.550,-1.058
C22,-2.022,-2.539,2.227
C23,2.477,1.504,-0.892
H24,-3.196,-1.400,3.621

Bonds of each atom but hydrogen, with their lengths:
C1: C2 1.389, C22 1.392, H24 1.080
C2: C1 1.389, H4 1.081, C8 1.392
O3: C10 1.388, C19 1.341
C6: S12 1.730, O21 1.379, C23 1.359
C7: H5 1.090, H11 1.085, S12 1.810, H18 1.085
C8: C2 1.392, C10 1.385, H15 1.081
C10: O3 1.388, C8 1.385, C20 1.389
S12: C6 1.730, C7 1.810
C16: H13 1.074, C19 1.354, C23 1.432
C19: O3 1.341, C16 1.354, O21 1.353
C20: C10 1.389, H14 1.079, C22 1.388
O21: C6 1.379, C19 1.353
C22: C1 1.392, H9 1.080, C20 1.388
C23: C6 1.359, C16 1.432, H17 1.077

Aromatic bonds: C1:C2, C1:C22, C2:C8, C6:O21, C6:C23, C8:C10, C10:C20, C16:C19, C16:C23, C19:O21, C20:C22

SMILES: CSc1ccc(Oc2ccccc2)o1

Atoms in the order of the SMILES: C7, S12, C6, C23, C16, C19, O3, C10, C20, C22, C1, C2, C8, O21